**Reaction enthalpies from bond strengths, computed (gas phase, 298.15 K, bond dissociation enthalpies in kJ/mol, ±2 kJ/mol)**

CCC1C=COC=C1 + OO -> CCO + OC1C=COC=C1: ΔH -221.2 kJ/mol
  broken: C-C in CCC1C=COC=C1 265.3, O-O in OO 209.5
  formed: C-O in CCO 392.7, C-O in OC1C=COC=C1 303.3

CS(=O)(=O)C1C=COC=C1 + N -> CS(N)(=O)=O + C1=COC=CC1: ΔH 13.8 kJ/mol
  broken: S-C in CS(=O)(=O)C1C=COC=C1 203.9, N-H in N 448.6
  formed: S-N in CS(N)(=O)=O 328.2, C-H in C1=COC=CC1 310.5

CSC1C=COC=C1 + O -> CO + SC1C=COC=C1: ΔH 61.1 kJ/mol
  broken: C-S in CSC1C=COC=C1 318.6, O-H in O 496.4
  formed: C-O in CO 384.1, S-H in SC1C=COC=C1 369.8

ClC1C=COC=C1 + Cl -> ClCl + C1=COC=CC1: ΔH 135.0 kJ/mol
  broken: Cl-C in ClC1C=COC=C1 256.4, Cl-H in Cl 431.1
  formed: Cl-Cl in ClCl 242.0, C-H in C1=COC=CC1 310.5